# Bond lengths and angles of COc1ccc(/N=C/C=C/CCO)cc1, computed (isolated molecules, atoms numbered as in the SMILES, hydrogens last)

bond: length (Å)
C1-O2: 1.414
O2-C3: 1.360
C3:C4: 1.396
C4:C5: 1.383
C5:C6: 1.401
C6-N7: 1.410
N7=C8: 1.279
C8-C9: 1.452
C9=C10: 1.341
C10-C11: 1.493
C11-C12: 1.526
C12-O13: 1.414
C6:C14: 1.390
C14:C15: 1.392
C15:C3: 1.392

angle: value (degrees)
C1-O2-C3: 116.9
O2-C3-C4: 115.8
O2-C3-C15: 124.5
C4-C3-C15: 119.7
C3-C4-C5: 120.3
C4-C5-C6: 120.6
C5-C6-N7: 123.5
C5-C6-C14: 118.7
N7-C6-C14: 117.8
C6-N7-C8: 118.4
N7-C8-C9: 121.0
C8-C9-C10: 122.3
C9-C10-C11: 124.5
C10-C11-C12: 111.0